Electron affinities of radicals, calculated (isolated molecules, 298.15 K, from a machine-learned potential, ±0.02 eV)

| radical | anion | electron affinity (eV) |
| --- | --- | --- |
| [NH]C=CC1CC1 | [NH-]C=CC1CC1 | 1.191 |
| [O]CCC1CCCCC1 | [O-]CCC1CCCCC1 | 1.899 |
| [CH2]C(=O)CC1COC(=O)C1C(N)=O | [CH2-]C(=O)CC1COC(=O)C1C(N)=O | 2.466 |
| CC(=O)[CH]C1COC(=O)C1C(N)=O | CC(=O)[CH-]C1COC(=O)C1C(N)=O | 2.693 |
| CC(=O)CC1COC(=O)[C]1C(N)=O | CC(=O)CC1COC(=O)[C-]1C(N)=O | 2.808 |
| CC(=O)CC1COC(=O)C1C([NH])=O | CC(=O)CC1COC(=O)C1C([NH-])=O | 3.467 |